Calculated forces (kcal/mol/Å, ±0.2) and positions (Å), distorted molecules. Atoms in the order of the SMILES, hydrogens last

O=C(O)C[C@@H]1C[C@@H]1C(F)F

Energy above the relaxed shape: 6.7 kcal/mol

18
forces, positions
O 1.5 1.4 2.7 -1.112 -0.334 1.930
C -0.7 2.1 -17.1 -0.257 -1.123 1.623
O 5.4 -1.8 0.9 0.261 -2.006 2.482
C 5.0 20.8 23.9 0.362 -1.264 0.243
C -56.5 -47.5 -41.9 -0.404 -0.516 -0.782
C 20.3 8.5 45.9 0.269 0.153 -1.948
C 5.2 43.7 42.0 -0.517 0.930 -0.957
C -14.0 -3.2 -39.8 0.131 1.871 0.065
F -0.1 2.3 2.2 0.235 3.108 -0.508
F 24.4 -7.3 6.2 1.374 1.477 0.353
H -3.0 -2.3 10.0 -0.136 -1.786 3.326
H 3.6 -10.7 -7.3 0.412 -2.316 0.037
H -2.8 -6.8 0.6 1.379 -0.862 0.321
H 28.8 12.8 16.4 -1.357 -1.040 -1.114
H -18.3 -9.2 -46.7 -0.111 0.120 -2.899
H 14.0 3.2 -2.8 1.327 0.221 -1.851
H -1.6 -4.6 -3.1 -1.476 1.339 -1.241
H -11.2 -1.4 7.8 -0.396 1.980 0.992

Bond to hydrogen, length, relaxed length, force on H away from its neighbour:
O3–H11 0.958 0.966 9.5
C4–H12 1.073 1.090 12.1
C4–H13 1.096 1.089 -5.0
C5–H14 1.137 1.081 -34.8
C6–H15 1.025 1.077 50.4
C6–H16 1.065 1.081 13.9
C7–H17 1.081 1.081 0.5
C8–H18 1.072 1.087 12.1

NCCCc1ccncc1

Energy above the relaxed shape: 242.1 kcal/mol

22
forces, positions
N -307.2 -167.3 71.4 -1.507 1.890 -0.917
C 134.0 33.3 170.0 -0.811 1.846 0.140
C -111.3 -65.4 -199.7 -1.026 0.821 1.353
C 113.1 220.6 -233.6 -1.151 -0.647 0.743
C -59.4 -14.9 246.5 0.301 -1.009 -0.017
C -68.8 72.2 -54.9 1.286 -1.456 1.055
C -44.6 -65.7 367.2 2.541 -1.491 0.356
N 19.2 28.4 -414.0 2.785 -1.589 -0.764
C -8.3 -3.1 143.2 1.769 -1.192 -1.850
C 271.2 -63.5 27.3 0.457 -0.840 -1.295
H 87.1 -18.1 -34.7 -2.722 2.059 -0.553
H 26.3 162.4 -175.8 -1.545 2.443 -1.579
H 20.5 -14.7 -25.4 -0.833 2.807 0.792
H 46.3 6.8 48.4 0.078 1.622 -0.464
H 118.7 17.9 106.7 -0.325 0.938 1.980
H -33.8 19.8 23.8 -1.986 0.973 1.731
H -17.3 2.7 24.8 -1.760 -0.646 -0.177
H -49.0 -207.6 179.8 -1.258 -1.327 1.306
H 31.6 -5.7 -94.6 0.961 -1.415 2.294
H 5.9 23.8 -5.4 3.300 -1.979 1.029
H 13.5 -7.1 -4.8 1.999 -1.133 -2.890
H -187.7 45.4 -166.4 -0.150 -0.743 -1.953

Bond to hydrogen, length, relaxed length, force on H away from its neighbour:
N1–H11 1.280 1.013 -95.0
N1–H12 0.863 1.010 237.6
C2–H13 1.162 1.095 -26.8
C2–H14 1.098 1.091 9.5
C3–H15 0.948 1.093 160.6
C3–H16 1.043 1.094 42.6
C4–H17 1.103 1.088 -11.1
C4–H18 0.889 1.091 278.5
C6–H19 1.282 1.083 -99.7
C7–H20 1.126 1.083 -9.6
C9–H21 1.067 1.082 7.2
C10–H22 0.900 1.082 253.0